**Effects of one substituent (calculated, isolated molecules, 298.15 K, machine-learned potential, ±0.7 kcal/mol)**

Addition of methanol to the carbonyl group with CO:

substituent: molecule; product; reaction enthalpy (kcal/mol)
- acetoxy: COc1ccc(CC(=O)COC(C)=O)cc1; COc1ccc(CC(O)(COC(C)=O)OC)cc1; -11.1
- H: COc1ccc(CC(C)=O)cc1; COc1ccc(CC(C)(O)OC)cc1; -10.3
- hydroxy: COc1ccc(CC(=O)CO)cc1; COc1ccc(CC(O)(CO)OC)cc1; -10.3
- methyl: CCC(=O)Cc1ccc(OC)cc1; CCC(O)(Cc1ccc(OC)cc1)OC; -9.7
- hydroxymethyl: COc1ccc(CC(=O)CCO)cc1; COc1ccc(CC(O)(CCO)OC)cc1; -8.7
- cyclopropyl: COc1ccc(CC(=O)CC2CC2)cc1; COc1ccc(CC(O)(CC2CC2)OC)cc1; -8.2

Bond dissociation enthalpy:

substituent: molecule; product; bond dissociation enthalpy (kcal/mol)
- hydroxy: CS(=O)(=O)CCCCCO; CS(=O)(=O)C[CH]CCCO + [H]; 95.9
- carboxy: CS(=O)(=O)CCCCCC(=O)O; CS(=O)(=O)C[CH]CCCC(=O)O + [H]; 96.3
- benzyl: CS(=O)(=O)CCCCCCc1ccccc1; CS(=O)(=O)C[CH]CCCCc1ccccc1 + [H]; 96.5
- tert-butyl: CC(C)(C)CCCCCS(C)(=O)=O; CC(C)(C)CCC[CH]CS(C)(=O)=O + [H]; 96.8
- methoxycarbonyl: COC(=O)CCCCCS(C)(=O)=O; COC(=O)CCC[CH]CS(C)(=O)=O + [H]; 97.1
- trifluoromethyl: CS(=O)(=O)CCCCCC(F)(F)F; CS(=O)(=O)C[CH]CCCC(F)(F)F + [H]; 97.4
- acetoxy: CC(=O)OCCCCCS(C)(=O)=O; CC(=O)OCCC[CH]CS(C)(=O)=O + [H]; 97.4
- aminomethyl: CS(=O)(=O)CCCCCCN; CS(=O)(=O)C[CH]CCCCN + [H]; 97.7